## Calculated conformers of NC(=O)[C@H](O)[C@H](O)C[C@H]1CO1 (isolated molecules, atoms numbered as in the SMILES, hydrogens last, machine-learned potential, ±0.1 kcal/mol)

conformer: shape, relative energy (kcal/mol)
- 1: H12-N1-C2-O3 -177°; N1-C2-C4-O5 -11°; C2-C4-O5-H15 159°; C2-C4-C6-O7 -69°; C4-C6-O7-H17 50°; hydrogen bond O5-H···O11 1.96 Å; hydrogen bond O7-H···O3 1.93 Å, 0.00
- 2: H12-N1-C2-O3 167°; N1-C2-C4-O5 176°; C2-C4-O5-H15 5°; C2-C4-C6-O7 -66°; C4-C6-O7-H17 -158°; hydrogen bond N1-H···O7 2.00 Å; hydrogen bond O5-H···O3 1.91 Å; hydrogen bond O7-H···O11 1.95 Å, 1.63
- 3: H12-N1-C2-O3 5°; N1-C2-C4-O5 173°; C2-C4-O5-H15 7°; C2-C4-C6-O7 -73°; C4-C6-O7-H17 -73°; hydrogen bond N1-H···O7 2.04 Å; hydrogen bond O5-H···O3 1.92 Å; hydrogen bond O7-H···O11 1.96 Å, 3.32
- 4: H12-N1-C2-O3 178°; N1-C2-C4-O5 -1°; C2-C4-O5-H15 -167°; C2-C4-C6-O7 178°; C4-C6-O7-H17 -159°; hydrogen bond O5-H···O7 2.15 Å; hydrogen bond O7-H···O11 1.97 Å, 3.33
- 5: H12-N1-C2-O3 175°; N1-C2-C4-O5 -14°; C2-C4-O5-H15 -67°; C2-C4-C6-O7 -179°; C4-C6-O7-H17 -33°; hydrogen bond O5-H···O11 1.81 Å; hydrogen bond O7-H···O5 2.21 Å, 4.88